## Bond strengths, computed (gas phase, 298.15 K, ±2 kJ/mol)

### CC(C)c1ccc2ccc(Br)cc2n1

| bond | radicals formed | bond dissociation enthalpy (kJ/mol) |
| --- | --- | --- |
| C-H | CC(C)c1ccc2ccc(Br)[c]c2n1 + [H] | 485.5 |
| C-H | CC(C)c1ccc2c[c]c(Br)cc2n1 + [H] | 478.7 |
| C-H | CC(C)c1ccc2[c]cc(Br)cc2n1 + [H] | 472.3 |
| C-H | CC(C)c1[c]cc2ccc(Br)cc2n1 + [H] | 471.8 |
| C-H | CC(C)c1c[c]c2ccc(Br)cc2n1 + [H] | 470.1 |
| C-H | [CH2]C(C)c1ccc2ccc(Br)cc2n1 + [H] | 426.2 |
| C-C | C[CH]C + Brc1ccc2cc[c]nc2c1 | 407.2 |
| C-H | C[C](C)c1ccc2ccc(Br)cc2n1 + [H] | 359.0 |
| C-Br | CC(C)c1ccc2cc[c]cc2n1 + [Br] | 343.2 |
| C-C | [CH3] + C[CH]c1ccc2ccc(Br)cc2n1 | 319.4 |

### CC(C)c1ccc2ccc(Br)nc2c1

| bond | radicals formed | bond dissociation enthalpy (kJ/mol) |
| --- | --- | --- |
| C-H | CC(C)c1[c]c2nc(Br)ccc2cc1 + [H] | 481.1 |
| C-H | CC(C)c1ccc2c[c]c(Br)nc2c1 + [H] | 479.0 |
| C-H | CC(C)c1c[c]c2ccc(Br)nc2c1 + [H] | 472.1 |
| C-H | CC(C)c1ccc2[c]cc(Br)nc2c1 + [H] | 471.4 |
| C-H | CC(C)c1[c]cc2ccc(Br)nc2c1 + [H] | 470.3 |
| C-C | C[CH]C + Brc1ccc2cc[c]cc2n1 | 425.2 |
| C-H | [CH2]C(C)c1ccc2ccc(Br)nc2c1 + [H] | 425.1 |
| C-H | C[C](C)c1ccc2ccc(Br)nc2c1 + [H] | 360.2 |
| C-Br | CC(C)c1ccc2cc[c]nc2c1 + [Br] | 323.0 |
| C-C | [CH3] + C[CH]c1ccc2ccc(Br)nc2c1 | 319.0 |